**Tautomers (calculated, isolated molecules, 298.15 K, ±1.5 to 3 kJ/mol)**

tautomer A	tautomer B	ΔH (A to B) (kJ/mol)	ΔG (A to B) (kJ/mol)
NC(CCO)C(=O)NCS	NC(=CCO)C(O)NCS	111	108
NC(CCO)C(=O)NCS	N=C(CCO)C(O)NCS	89	91
NC(CCO)C(=O)NCS	NC(CCO)=C(O)NCS	105	103
NC(CCO)C(=O)NCS	NC(CCO)C(O)=NCS	61	60
NC(CCl)C(=O)NCC(=O)O	NC(CCl)C(O)=NC=C(O)O	127	128
NC(CCl)C(=O)NCC(=O)O	NC(CCl)C(=O)NC=C(O)O	77	81
NC(CCl)C(=O)NCC(=O)O	NC(=CCl)C(O)NCC(=O)O	101	103
NC(CCl)C(=O)NCC(=O)O	N=C(CCl)C(O)NC=C(O)O	196	196
NC(CO)C(=O)NCCl	NC(=CO)C(O)NCCl	98	97
NC(CO)C(=O)NCCl	NC(CO)C(O)=NCCl	64	62
NC(CO)C(=O)NCCl	N=C(CO)C(O)NCCl	96	93
NC(CO)C(=O)NCCl	NC(C=O)C(O)NCCl	70	70
NC(CO)C(=O)NCF	NC(CO)C(O)=NCF	53	54
NC(CO)C(=O)NCF	NC(CO)=C(O)NCF	101	99
NC(CO)C(=O)NCF	NC(=CO)C(O)NCF	95	93
NC(CO)C(=O)NCF	N=C(CO)C(O)NCF	85	86
NC(CO)C(=O)NC[N+](=O)[O-]	NC(CO)C(O)=NC=[N+]([O-])O	100	101
NC(CO)C(=O)NC[N+](=O)[O-]	N=C(CO)C(O)NC[N+](=O)[O-]	93	94
NC(CO)C(=O)NC[N+](=O)[O-]	NC(CO)=C(O)NC=[N+]([O-])O	140	135
NC(CO)C(=O)NC[N+](=O)[O-]	NC(CO)=C(O)NC[N+](=O)[O-]	107	105
NC(Cc1ccccc1)C(=O)NCC(=O)O	NC(Cc1ccccc1)C(=O)NC=C(O)O	75	77
NC(Cc1ccccc1)C(=O)NCC(=O)O	NC(=Cc1ccccc1)C(O)NC=C(O)O	196	194
NC(Cc1ccccc1)C(=O)NCC(=O)O	NC(Cc1ccccc1)=C(O)NC=C(O)O	194	191
NC(Cc1ccccc1)C(=O)NCC(=O)O	NC(Cc1ccccc1)=C(O)NCC(=O)O	102	101
NC(Cc1ccccc1)C(=O)NCCl	N=C(Cc1ccccc1)C(O)NCCl	90	87
NC(Cc1ccccc1)C(=O)NCCl	NC(=Cc1ccccc1)C(O)NCCl	89	89
NC(Cc1ccccc1)C(=O)NCCl	NC(Cc1ccccc1)C(O)=NCCl	57	58
NC(Cc1ccccc1)C(=O)NCCl	NC(Cc1ccccc1)=C(O)NCCl	93	92
NC(Cc1ccccc1)C(=O)NCF	NC(=Cc1ccccc1)C(O)NCF	80	81
NC(Cc1ccccc1)C(=O)NCF	NC(Cc1ccccc1)C(O)=NCF	56	56
NC(Cc1ccccc1)C(=O)NCF	NC(Cc1ccccc1)=C(O)NCF	94	94
NC(Cc1ccccc1)C(=O)NCF	N=C(Cc1ccccc1)C(O)NCF	88	86
NC(Cc1ccccc1)C(=O)NCc1ccco1	NC(Cc1ccccc1)=C(O)NCc1ccco1	104	101
NC(Cc1ccccc1)C(=O)NCc1ccco1	NC(=Cc1ccccc1)C(O)NCc1ccco1	99	99
NC(Cc1ccccc1)C(=O)NCc1ccco1	NC(Cc1ccccc1)C(O)=NCc1ccco1	52	53
NC(Cc1ccccc1)C(=O)NCc1ccco1	N=C(Cc1ccccc1)C(O)NCc1ccco1	90	88
NC(Cl)C(=O)NCBr	N=C(Cl)C(O)NCBr	78	80
NC(Cl)C(=O)NCBr	NC(Cl)=C(O)NCBr	78	80
NC(Cl)C(=O)NCBr	NC(Cl)C(O)=NCBr	55	56
NC(Cl)C(=O)NCC1CC1	N=C(Cl)C(O)NCC1CC1	95	95
NC(Cl)C(=O)NCC1CC1	NC(Cl)C(O)=NCC1CC1	66	68
NC(Cl)C(=O)NCC1CC1	NC(Cl)=C(O)NCC1CC1	96	96
NC(Cl)C(=O)NCC=O	NC(Cl)C(O)=NCC=O	67	68
NC(Cl)C(=O)NCC=O	N=C(Cl)C(O)NCC=O	93	93
NC(Cl)C(=O)NCC=O	NC(Cl)=C(O)NCC=O	115	117
NC(Cl)C(=O)NCC=O	NC(Cl)C(O)=NC=CO	72	75